Reaction enthalpies from bond strengths, computed (isolated molecules, 298.15 K, bond dissociation enthalpies in kcal/mol, machine-learned potential, ±0.5 kcal/mol)

O=C(O)c1cc[nH]n1 + hydrogen peroxide (OO) -> O=C(O)c1cc(O)[nH]n1 + water (O)
Broken: C-H in O=C(O)c1cc[nH]n1 120.4, O-O in hydrogen peroxide (OO) 50.1
Formed: C-O in O=C(O)c1cc(O)[nH]n1 117.1, H-O in water (O) 118.6
ΔH = 170.5 - 235.7 = -65.2 kcal/mol